Isomers of C11H21NO (calculated, gas phase, 298.15 K, ±1 kJ/mol):

isomer	ΔH relative to the lowest isomer listed (kJ/mol)
CC(C)[C@H]1CCN[C@@H]2OCC[C@@H]2C1	14
CC(C)[C@H]1CCN[C@@H]2OCC[C@H]2C1	19
CC(C)[C@H]1CCN[C@H]2OCC[C@H]2C1	0
CC(C)[C@H]1CCN[C@H]2OCC[C@@H]2C1	11